Conformers of CC/C(C(=O)OC)=C(\Br)c1cc(C)ns1 (computed, isolated molecules, atoms numbered as in the SMILES, hydrogens last, machine-learned potential, ±0.1 kcal/mol)

conformer,shape,ΔE (kcal/mol)
1,C1-C2-C3-C4 -80°; C2-C3-C4-O5 -45°; C3-C4-O6-C7 176°; C3-C8-C10-C11 132°,0.00
2,C1-C2-C3-C4 -79°; C2-C3-C4-O5 -58°; C3-C4-O6-C7 178°; C3-C8-C10-C11 -40°,0.03
3,C1-C2-C3-C4 78°; C2-C3-C4-O5 55°; C3-C4-O6-C7 -177°; C3-C8-C10-C11 44°,0.33
4,C1-C2-C3-C4 89°; C2-C3-C4-O5 -54°; C3-C4-O6-C7 177°; C3-C8-C10-C11 -44°,0.60
5,C1-C2-C3-C4 92°; C2-C3-C4-O5 158°; C3-C4-O6-C7 180°; C3-C8-C10-C11 -77°,1.67